## Vibrations of O[C@@H]1CCNCS1, C4H9NOS (computed, gas phase, harmonic)

Frequencies (harmonic, cm-1): 134, 210, 301, 330, 372, 390, 429, 490, 603, 670, 729, 798, 859, 902, 967, 990, 1026, 1073, 1116, 1160, 1195, 1240, 1259, 1301, 1325, 1334, 1385, 1400, 1413, 1469, 1481, 1483, 1510, 2983, 2990, 3035, 3055, 3095, 3114, 3114, 3526, 3827
Zero-point energy: 359.4 kJ/mol
Entropy at 298.15 K (vibrations below 60 cm^-1 counted as 60): 341.2 J/(mol K)
Rotational constants (GHz): 2.742, 2.473, 1.664